## Calculated reaction energies (gas phase, 298.15 K, from a machine-learned potential, ±3 kJ/mol)

| reaction | ΔH (kJ/mol) | ΔG (kJ/mol) |
| --- | --- | --- |
| COc1ccc(C(O)CCO)cc1 + chlorine, ClCl = COc1ccc(C(O)(Cl)CCO)cc1 + hydrogen chloride, Cl | -145.8 | -140.7 |
| COc1ccc(C(O)CCO)cc1 = C=CC(O)c1ccc(OC)cc1 + water, O | 48.6 | -0.3 |
| COc1ccc(CC(N)O)cc1 = COc1ccc(CC(N)=O)cc1 + hydrogen, [H][H] | 8.2 | -31.2 |
| COc1ccc(CC(N)O)cc1 = COc1ccc(C=CN)cc1 + water, O | 42.8 | -5.1 |
| COc1ccc(CC(O)C#N)cc1 = COc1ccc(C=CC#N)cc1 + water, O | 16.3 | -32.4 |
| COc1ccc(CC(O)C#N)cc1 + chlorine, ClCl = COc1ccc(CC(O)(Cl)C#N)cc1 + hydrogen chloride, Cl | -117.3 | -114.4 |